Tautomeric equilibria (computed, gas phase, 298.15 K, from a machine-learned potential, ±0.4 kcal/mol):

{"tautomer_a": "CSCNC(=O)CCl", "tautomer_b": "CSCNC(O)=CCl", "delta_h_a_to_b_kcal_per_mol": 23.7, "delta_g_a_to_b_kcal_per_mol": 23.9, "b_at_equilibrium": "<1"}
{"tautomer_a": "CSCNC(=O)CCl", "tautomer_b": "CSCN=C(O)CCl", "delta_h_a_to_b_kcal_per_mol": 14.1, "delta_g_a_to_b_kcal_per_mol": 14.5, "b_at_equilibrium": "<1"}
{"tautomer_a": "NC(=O)CCCCCCO", "tautomer_b": "N=C(O)CCCCCCO", "delta_h_a_to_b_kcal_per_mol": 13.6, "delta_g_a_to_b_kcal_per_mol": 11.8, "b_at_equilibrium": "<1"}
{"tautomer_a": "NC(=O)CCCCCCO", "tautomer_b": "NC(O)=CCCCCCO", "delta_h_a_to_b_kcal_per_mol": 25.8, "delta_g_a_to_b_kcal_per_mol": 24.2, "b_at_equilibrium": "<1"}